Bonds broken and formed (computed, isolated molecules, 298.15 K, bond dissociation enthalpies in kJ/mol, ±2 kJ/mol):

C#CCC(CC=O)C[N+](=O)[O-] + CCl → C[N+](=O)[O-] + C#CCC(CCl)CC=O; broken N-C in C#CCC(CC=O)C[N+](=O)[O-] 259, C-Cl in CCl 350; formed N-C in C[N+](=O)[O-] 253, C-Cl in C#CCC(CCl)CC=O 359; ΔH 609 - 612 = -3 kJ/mol

C=C(C)C(C)CC=O + CCl → C=C(C)C + CC(Cl)CC=O; broken C-C in C=C(C)C(C)CC=O 402, C-Cl in CCl 350; formed C-C in C=C(C)C 415, C-Cl in CC(Cl)CC=O 354; ΔH 752 - 769 = -17 kJ/mol

C=C(C)C(CC=O)C[Si](C)(C)C + N → C=C(C)C(CN)C[Si](C)(C)C + C=O; broken C-C in C=C(C)C(CC=O)C[Si](C)(C)C 351, N-H in N 449; formed C-N in C=C(C)C(CN)C[Si](C)(C)C 364, C-H in C=O 368; ΔH 800 - 732 = 68 kJ/mol

C=C(C)CC(CC=O)OC(F)(F)F + Cl → C=C(C)C(Cl)C(CC=O)OC(F)(F)F + [H][H]; broken C-H in C=C(C)CC(CC=O)OC(F)(F)F 378, Cl-H in Cl 431; formed C-Cl in C=C(C)C(Cl)C(CC=O)OC(F)(F)F 301, H-H in [H][H] 435; ΔH 809 - 736 = 73 kJ/mol